# Enthalpies of isomers (calculated, gas phase, 298.15 K)

## C13H20F3NO2 (±1.2 kJ/mol)

{"isomer": "O=C(CC(F)(F)F)[C@@H]1CC[C@H]2NCCCO[C@H]2CC1", "relative_enthalpy_kj_per_mol": 13.2}
{"isomer": "O=C(CC(F)(F)F)[C@H]1CC[C@H]2NCCCO[C@@H]2CC1", "relative_enthalpy_kj_per_mol": 2.2}
{"isomer": "O=C(CC(F)(F)F)[C@H]1CC[C@@H]2NCCCO[C@H]2CC1", "relative_enthalpy_kj_per_mol": 0.0}
{"isomer": "O=C(CC(F)(F)F)[C@H]1CC[C@H]2NCCCO[C@H]2CC1", "relative_enthalpy_kj_per_mol": 13.1}

## C14H21BrClF2NO4 (±1.4 kJ/mol)

{"isomer": "C=C(Br)[C@]1([C@H](C(=O)OC)[C@H](O)Cl)CCCN[C@H]1C(F)(F)[C@H](C)O", "relative_enthalpy_kj_per_mol": 12.6}
{"isomer": "C=C(Br)[C@]1([C@H](C(=O)OC)[C@@H](O)Cl)CCCN[C@@H]1C(F)(F)[C@H](C)O", "relative_enthalpy_kj_per_mol": 0.0}
{"isomer": "C=C(Br)[C@]1([C@H](C(=O)OC)[C@@H](O)Cl)CCCN[C@H]1C(F)(F)[C@H](C)O", "relative_enthalpy_kj_per_mol": 14.1}
{"isomer": "C=C(Br)[C@]1([C@H](C(=O)OC)[C@H](O)Cl)CCCN[C@H]1C(F)(F)[C@@H](C)O", "relative_enthalpy_kj_per_mol": 27.4}

## C7H8F3NOS (±2 kJ/mol)

{"isomer": "C[C@H](COC(F)(F)F)c1cnsc1", "relative_enthalpy_kj_per_mol": 0.0}
{"isomer": "CN(C)c1cc(C(F)(F)F)oc1S", "relative_enthalpy_kj_per_mol": 112.5}

## C9H19NO2 (±0.9 kJ/mol)

{"isomer": "OCC[C@H]1CCCCC[C@H]1NO", "relative_enthalpy_kj_per_mol": 14.9}
{"isomer": "OCC[C@H]1CCCCC[C@@H]1NO", "relative_enthalpy_kj_per_mol": 0.0}

## C14H19N3O3S2 (±1.3 kJ/mol)

{"isomer": "C#C[C@H]1C[C@@H](C[C@H](O)COc2cnsn2)CSC[C@H]1C(N)=O", "relative_enthalpy_kj_per_mol": 0.0}
{"isomer": "C#C[C@H]1C[C@H](C[C@H](O)COc2cnsn2)CSC[C@H]1C(N)=O", "relative_enthalpy_kj_per_mol": 5.1}
{"isomer": "C#C[C@H]1C[C@H](C[C@H](O)COc2cnsn2)CSC[C@@H]1C(N)=O", "relative_enthalpy_kj_per_mol": 3.3}
{"isomer": "C#C[C@H]1C[C@H](C[C@@H](O)COc2cnsn2)CSC[C@@H]1C(N)=O", "relative_enthalpy_kj_per_mol": 5.7}

## C16H28F2N4Si (±1.4 kJ/mol)

{"isomer": "C[C@H]1CCCN[C@]1(/N=N/[C@@H]1CCC[C@H]1C(F)F)[Si](C)(C)CC#N", "relative_enthalpy_kj_per_mol": 16.8}
{"isomer": "C[C@H]1CCCN[C@]1(/N=N/[C@H]1CCC[C@@H]1C(F)F)[Si](C)(C)CC#N", "relative_enthalpy_kj_per_mol": 0.0}
{"isomer": "C[C@H]1CCCN[C@]1(/N=N/[C@@H]1CCC[C@@H]1C(F)F)[Si](C)(C)CC#N", "relative_enthalpy_kj_per_mol": 9.7}
{"isomer": "C[C@H]1CCCN[C@@]1(/N=N/[C@@H]1CCC[C@H]1C(F)F)[Si](C)(C)CC#N", "relative_enthalpy_kj_per_mol": 8.3}